# Proton affinities (computed, gas phase, 298.15 K, from a machine-learned potential, ±2 kJ/mol)

## CSc1cccnc1C(F)(F)F

ion formed	atom	proton affinity (kJ/mol)
CSc1ccc[nH+]c1C(F)(F)F	N	914
C[SH+]c1cccnc1C(F)(F)F	S	810

## CSc1cccnc1C(N)=O

ion formed	atom	proton affinity (kJ/mol)
CSc1ccc[nH+]c1C(N)=O	N	952
CSc1cccnc1C(N)=[OH+]	O	937

## CSc1cccnc1C1CC1

ion formed	atom	proton affinity (kJ/mol)
CSc1ccc[nH+]c1C1CC1	N	964
C[SH+]c1cccnc1C1CC1	S	837